## Effects of one substituent, computed (isolated molecules, 298.15 K, machine-learned potential, ±2 kJ/mol)

### Bond dissociation enthalpy

| substituent | molecule | product | bond dissociation enthalpy (kJ/mol) |
| --- | --- | --- | --- |
| trifluoromethoxy | CC(C)(C)CC=C=COC(F)(F)F | CC(C)(C)[CH]C=C=COC(F)(F)F + [H] | 367 |
| H | C=C=CCC(C)(C)C | C=C=C[CH]C(C)(C)C + [H] | 367 |
| cyclobutyl | CC(C)(C)CC=C=CC1CCC1 | CC(C)(C)[CH]C=C=CC1CCC1 + [H] | 368 |
| 4-aminophenyl | CC(C)(C)CC=C=Cc1ccc(N)cc1 | CC(C)(C)[CH]C=C=Cc1ccc(N)cc1 + [H] | 369 |
| 2-oxopropyl | CC(=O)CC=C=CCC(C)(C)C | CC(=O)CC=C=C[CH]C(C)(C)C + [H] | 369 |
| vinyl | C=CC=C=CCC(C)(C)C | C=CC=C=C[CH]C(C)(C)C + [H] | 369 |
| trifluoromethyl | CC(C)(C)CC=C=CC(F)(F)F | CC(C)(C)[CH]C=C=CC(F)(F)F + [H] | 369 |
| 2-thienyl | CC(C)(C)CC=C=Cc1cccs1 | CC(C)(C)[CH]C=C=Cc1cccs1 + [H] | 370 |

| substituent | molecule | product | bond dissociation enthalpy (kJ/mol) |
| --- | --- | --- | --- |
| dihydroxyboryl | C=C(C)COCB(O)O | C=C(C)CO[CH]B(O)O + [H] | 368 |
| dimethylphosphino | C=C(C)COCP(C)C | C=C(C)CO[CH]P(C)C + [H] | 384 |
| acetamido | C=C(C)COCNC(C)=O | C=C(C)CO[CH]NC(C)=O + [H] | 397 |
| tert-butyl | C=C(C)COCC(C)(C)C | C=C(C)CO[CH]C(C)(C)C + [H] | 401 |
| H | C=C(C)COC | [CH2]OCC(=C)C + [H] | 402 |
| methoxy | C=C(C)COCOC | C=C(C)CO[CH]OC + [H] | 408 |

### Deprotonation enthalpy

| substituent | molecule | product | deprotonation enthalpy (kJ/mol) |
| --- | --- | --- | --- |
| cyano | N#CN1CC(C(N)=O)CC1=O | N#CN1CC(C(N)=O)[CH-]C1=O | 1436 |
| methylsulfonyl | CS(=O)(=O)N1CC(C(N)=O)CC1=O | CS(=O)(=O)N1CC(C(N)=O)[CH-]C1=O | 1444 |
| formyl | NC(=O)C1CC(=O)N(C=O)C1 | NC(=O)C1[CH-]C(=O)N(C=O)C1 | 1446 |
| acetyl | CC(=O)N1CC(C(N)=O)CC1=O | CC(=O)N1CC(C(N)=O)[CH-]C1=O | 1459 |
| acetoxy | CC(=O)ON1CC(C(N)=O)CC1=O | CC(=O)ON1CC(C(N)=O)[CH-]C1=O | 1461 |
| hydroxy | NC(=O)C1CC(=O)N(O)C1 | NC(=O)C1[CH-]C(=O)N(O)C1 | 1469 |
| bromo | NC(=O)C1CC(=O)N(Br)C1 | NC(=O)C1[CH-]C(=O)N(Br)C1 | 1470 |
| ethynyl | C#CN1CC(C(N)=O)CC1=O | C#CN1CC(C(N)=O)[CH-]C1=O | 1479 |
| phenyl | NC(=O)C1CC(=O)N(c2ccccc2)C1 | NC(=O)C1[CH-]C(=O)N(c2ccccc2)C1 | 1484 |
| methoxy | CON1CC(C(N)=O)CC1=O | CON1CC(C(N)=O)[CH-]C1=O | 1485 |
| vinyl | C=CN1CC(C(N)=O)CC1=O | C=CN1CC(C(N)=O)[CH-]C1=O | 1486 |
| mercapto | NC(=O)C1CC(=O)N(S)C1 | NC(=O)C1[CH-]C(=O)N(S)C1 | 1487 |
| methylthio | CSN1CC(C(N)=O)CC1=O | CSN1CC(C(N)=O)[CH-]C1=O | 1492 |
| amino | NC(=O)C1CC(=O)N(N)C1 | NC(=O)C1[CH-]C(=O)N(N)C1 | 1501 |
| dimethylamino | CN(C)N1CC(C(N)=O)CC1=O | CN(C)N1CC(C(N)=O)[CH-]C1=O | 1504 |
| aminomethyl | NCN1CC(C(N)=O)CC1=O | NCN1CC(C(N)=O)[CH-]C1=O | 1507 |
| benzyl | NC(=O)C1CC(=O)N(Cc2ccccc2)C1 | NC(=O)C1[CH-]C(=O)N(Cc2ccccc2)C1 | 1508 |
| tert-butyl | CC(C)(C)N1CC(C(N)=O)CC1=O | CC(C)(C)N1CC(C(N)=O)[CH-]C1=O | 1515 |
| ethyl | CCN1CC(C(N)=O)CC1=O | CCN1CC(C(N)=O)[CH-]C1=O | 1516 |
| isopropyl | CC(C)N1CC(C(N)=O)CC1=O | CC(C)N1CC(C(N)=O)[CH-]C1=O | 1519 |